Tautomers, computed (gas phase, 298.15 K, ±0.5 kcal/mol)

| tautomer A | tautomer B | ΔH (A to B) (kcal/mol) | ΔG (A to B) (kcal/mol) | B at equilibrium (%) |
| --- | --- | --- | --- | --- |
| CC(=O)NCSCC(N)=O | CC(=O)NCSC=C(N)O | 19.2 | 19.1 | <1 |
| CC(=O)NCSCC(N)=O | CC(O)=NCSCC(N)=O | 12.9 | 14.3 | <1 |
| CC(=O)NCSCC(N)=O | CC(O)=NCSC=C(N)O | 36.3 | 36.6 | <1 |
| CC(=O)NCSCC(N)=O | C=C(O)NCSCC(=N)O | 38.5 | 39.4 | <1 |
| CC(=O)NCSCC1CC1 | C=C(O)NCSCC1CC1 | 24.8 | 25.5 | <1 |
| CC(=O)NCSCC1CC1 | CC(O)=NCSCC1CC1 | 14.1 | 14.3 | <1 |
| CC(=O)NCSCN | CC(O)=NCSCN | 12.4 | 12.7 | <1 |
| CC(=O)NCSCN | C=C(O)NCSCN | 24.8 | 25.3 | <1 |
| CC(=O)NCSCO | C=C(O)NCSCO | 27.3 | 27.6 | <1 |
| CC(=O)NCSCO | CC(O)=NCSCO | 14.6 | 14.8 | <1 |
| CC(=O)NCSCS(C)(=O)=O | C=C(O)NCSCS(C)(=O)=O | 26.5 | 27.3 | <1 |
| CC(=O)NCSCS(C)(=O)=O | CC(O)=NCSCS(C)(=O)=O | 15.0 | 15.3 | <1 |
| CC(=O)NCSCc1ccccc1 | CC(O)=NCSCc1ccccc1 | 12.7 | 13.1 | <1 |
| CC(=O)NCSCc1ccccc1 | C=C(O)NCSCc1ccccc1 | 26.1 | 26.0 | <1 |
| CC(=O)NCSCc1ccncc1 | CC(O)=NCSCc1ccncc1 | 13.9 | 13.8 | <1 |
| CC(=O)NCSCc1ccncc1 | C=C(O)NCSCc1ccncc1 | 27.3 | 27.7 | <1 |
| CC(=O)OCSCC#N | C=C(O)OCSCC#N | 27.6 | 27.1 | <1 |
| CC(=O)OCSCC(=O)O | C=C(O)OCSCC(=O)O | 26.8 | 27.4 | <1 |
| CC(=O)OCSCC(=O)O | CC(=O)OCSC=C(O)O | 24.3 | 23.2 | <1 |
| CC(=O)OCSCC(=O)O | C=C(O)OCSC=C(O)O | 45.0 | 44.8 | <1 |
| CC(=O)OCSCC(C)(C)C | C=C(O)OCSCC(C)(C)C | 26.7 | 27.0 | <1 |
| CC(=O)OCSCC(C)C | C=C(O)OCSCC(C)C | 25.2 | 26.0 | <1 |
| CC(=O)OCSCC=O | C=C(O)OCSCC=O | 26.3 | 27.1 | <1 |
| CC(=O)OCSCC=O | C=C(O)OCSC=CO | 30.2 | 30.3 | <1 |
| CC(=O)OCSCC=O | CC(=O)OCSC=CO | 4.4 | 4.5 | <1 |